# Isomers (calculated, isolated molecules, 298.15 K, ±0.3 kcal/mol)

## C4H10N2S2

isomer: ΔH relative to the lowest isomer listed (kcal/mol)
N[C@H]1N[C@H](S)CCS1: 0.0
SN1CCN(S)CC1: 24.6

## C14H20N2O4

CC(C)c1cccc([C@H](O)[C@@H]2C[C@@H]([N+](=O)[O-])CCO2)n1: 1.1
CC(C)c1cccc([C@H](O)[C@@H]2C[C@H]([N+](=O)[O-])CCO2)n1: 0.0
CC(C)c1cccc([C@H](O)[C@H]2C[C@H]([N+](=O)[O-])CCO2)n1: 2.6
CC(C)c1cccc([C@H](O)[C@H]2C[C@@H]([N+](=O)[O-])CCO2)n1: 0.7

## C17H28ClNO4S

CC(C)(C)[C@H]1CCS[C@](O)(OC(=O)[C@H]2[C@@H](Cl)CCC[C@H]2/C=N/O)C1: 0.3
CC(C)(C)[C@H]1CCS[C@](O)(OC(=O)[C@@H]2[C@@H](Cl)CCC[C@H]2/C=N\O)C1: 2.2
CC(C)(C)[C@H]1CCS[C@](O)(OC(=O)[C@@H]2[C@@H](/C=N\O)CCC[C@H]2Cl)C1: 0.0
CC(C)(C)[C@H]1CCS[C@](O)(OC(=O)[C@@H]2[C@@H](/C=N/O)CCC[C@H]2Cl)C1: 4.9